Bonds broken and formed (computed, isolated molecules, 298.15 K, bond dissociation enthalpies in kJ/mol, machine-learned potential, ±2 kJ/mol)

Nc1cscc1[N+](=O)[O-] + methane (C) → Cc1cscc1N + O=[NH+][O-]
Broken: C-N in Nc1cscc1[N+](=O)[O-] 321.7, C-H in methane (C) 438.0
Formed: C-C in Cc1cscc1N 446.8, N-H in O=[NH+][O-] 294.5
ΔH = 759.7 - 741.3 = 18.4 kJ/mol

CC(=O)c1cncc(C(=O)O)c1 + chlorine (ClCl) → hydrogen chloride (Cl) + O=C(O)c1cncc(C(=O)CCl)c1
Broken: H-C in CC(=O)c1cncc(C(=O)O)c1 403.9, Cl-Cl in chlorine (ClCl) 242.0
Formed: H-Cl in hydrogen chloride (Cl) 431.1, C-Cl in O=C(O)c1cncc(C(=O)CCl)c1 313.6
ΔH = 645.9 - 744.7 = -98.8 kJ/mol